# Effects of one substituent (calculated, isolated molecules, 298.15 K, from a machine-learned potential, ±0.02 eV)

## Bond dissociation enthalpy

substituent: molecule | product | bond dissociation enthalpy (eV)
4-methoxyphenyl: COc1ccc(CC(N)(O)C(C)=O)cc1 | COc1ccc(CC([NH])(O)C(C)=O)cc1 + [H] | 4.406
4-fluorophenyl: CC(=O)C(N)(O)Cc1ccc(F)cc1 | CC(=O)C([NH])(O)Cc1ccc(F)cc1 + [H] | 4.415
cyanomethyl: CC(=O)C(N)(O)CCC#N | CC(=O)C([NH])(O)CCC#N + [H] | 4.415
H: CC(=O)C(C)(N)O | CC(=O)C(C)([NH])O + [H] | 4.417
4-pyridyl: CC(=O)C(N)(O)Cc1ccncc1 | CC(=O)C([NH])(O)Cc1ccncc1 + [H] | 4.424
4-cyanophenyl: CC(=O)C(N)(O)Cc1ccc(C#N)cc1 | CC(=O)C([NH])(O)Cc1ccc(C#N)cc1 + [H] | 4.430

isopropenyl: C=C(C)C(F)Cc1ccc(Cl)cc1 | C=C(C)[CH]F + [CH2]c1ccc(Cl)cc1 | 2.850
propynyl: CC#CC(F)Cc1ccc(Cl)cc1 | CC#C[CH]F + [CH2]c1ccc(Cl)cc1 | 2.978
ethynyl: C#CC(F)Cc1ccc(Cl)cc1 | C#C[CH]F + [CH2]c1ccc(Cl)cc1 | 2.979
acetyl: CC(=O)C(F)Cc1ccc(Cl)cc1 | CC(=O)[CH]F + [CH2]c1ccc(Cl)cc1 | 3.114
cyclopropyl: FC(Cc1ccc(Cl)cc1)C1CC1 | F[CH]C1CC1 + [CH2]c1ccc(Cl)cc1 | 3.391
H: FCCc1ccc(Cl)cc1 | [CH2]F + [CH2]c1ccc(Cl)cc1 | 3.447
acetamido: CC(=O)NC(F)Cc1ccc(Cl)cc1 | CC(=O)N[CH]F + [CH2]c1ccc(Cl)cc1 | 3.476
aminomethyl: NCC(F)Cc1ccc(Cl)cc1 | NC[CH]F + [CH2]c1ccc(Cl)cc1 | 3.488
trifluoromethyl: FC(Cc1ccc(Cl)cc1)C(F)(F)F | F[CH]C(F)(F)F + [CH2]c1ccc(Cl)cc1 | 3.544
cyanomethyl: N#CCC(F)Cc1ccc(Cl)cc1 | N#CC[CH]F + [CH2]c1ccc(Cl)cc1 | 3.552

## Proton affinity

substituent: molecule | product | proton affinity (eV)
cyano: N#CCNS(=O)(=O)c1ccccc1 | N#CCNS(=O)(=[OH+])c1ccccc1 | 8.302
chloro: O=S(=O)(NCCl)c1ccccc1 | O=S(=[OH+])(NCCl)c1ccccc1 | 8.318
bromo: O=S(=O)(NCBr)c1ccccc1 | O=S(=[OH+])(NCBr)c1ccccc1 | 8.338
trifluoromethyl: O=S(=O)(NCC(F)(F)F)c1ccccc1 | O=S(=[OH+])(NCC(F)(F)F)c1ccccc1 | 8.342
fluoro: O=S(=O)(NCF)c1ccccc1 | O=S(=[OH+])(NCF)c1ccccc1 | 8.365
nitro: O=[N+]([O-])CNS(=O)(=O)c1ccccc1 | O=[N+]([O-])CNS(=O)(=[OH+])c1ccccc1 | 8.395
ethynyl: C#CCNS(=O)(=O)c1ccccc1 | C#CCNS(=O)(=[OH+])c1ccccc1 | 8.505
hydroxy: O=S(=O)(NCO)c1ccccc1 | O=S(=[OH+])(NCO)c1ccccc1 | 8.570
H: CNS(=O)(=O)c1ccccc1 | CNS(=O)(=[OH+])c1ccccc1 | 8.591
mercapto: O=S(=O)(NCS)c1ccccc1 | O=S(=[OH+])(NCS)c1ccccc1 | 8.597
vinyl: C=CCNS(=O)(=O)c1ccccc1 | C=CCNS(=O)(=[OH+])c1ccccc1 | 8.641
methyl: CCNS(=O)(=O)c1ccccc1 | CCNS(=O)(=[OH+])c1ccccc1 | 8.658
ethyl: CCCNS(=O)(=O)c1ccccc1 | CCCNS(=O)(=[OH+])c1ccccc1 | 8.696
isopropyl: CC(C)CNS(=O)(=O)c1ccccc1 | CC(C)CNS(=O)(=[OH+])c1ccccc1 | 8.703
cyclopropyl: O=S(=O)(NCC1CC1)c1ccccc1 | O=S(=[OH+])(NCC1CC1)c1ccccc1 | 8.716
methylthio: CSCNS(=O)(=O)c1ccccc1 | CSCNS(=O)(=[OH+])c1ccccc1 | 8.729
tert-butyl: CC(C)(C)CNS(=O)(=O)c1ccccc1 | CC(C)(C)CNS(=O)(=[OH+])c1ccccc1 | 8.739
phenyl: O=S(=O)(NCc1ccccc1)c1ccccc1 | O=S(=[OH+])(NCc1ccccc1)c1ccccc1 | 8.744
methylsulfonyl: CS(=O)(=O)CNS(=O)(=O)c1ccccc1 | CS(=O)(=O)CNS(=O)(=[OH+])c1ccccc1 | 8.762
methoxy: COCNS(=O)(=O)c1ccccc1 | COCNS(=O)(=[OH+])c1ccccc1 | 8.775
formyl: O=CCNS(=O)(=O)c1ccccc1 | O=CCNS(=O)(=[OH+])c1ccccc1 | 8.811
carboxy: O=C(O)CNS(=O)(=O)c1ccccc1 | O=C(O)CNS(=O)(=[OH+])c1ccccc1 | 8.817
acetoxy: CC(=O)OCNS(=O)(=O)c1ccccc1 | CC(=O)OCNS(=O)(=[OH+])c1ccccc1 | 8.840
benzyl: O=S(=O)(NCCc1ccccc1)c1ccccc1 | O=S(=[OH+])(NCCc1ccccc1)c1ccccc1 | 8.956
acetyl: CC(=O)CNS(=O)(=O)c1ccccc1 | CC(=O)CNS(=O)(=[OH+])c1ccccc1 | 8.967
hydroxymethyl: O=S(=O)(NCCO)c1ccccc1 | O=S(=[OH+])(NCCO)c1ccccc1 | 9.050